## Tautomeric equilibria, computed (isolated molecules, 298.15 K, machine-learned potential, ±0.018 eV)

tautomer A,tautomer B,ΔH (A to B) (eV),ΔG (A to B) (eV),B at equilibrium (%)
N#Cc1cccc(S)n1,N#Cc1cccc(=S)[nH]1,0.180,0.191,<1
NCc1cccc(O)n1,NCc1cccc(=O)[nH]1,-0.027,-0.020,69
NCc1cccc(S)n1,NCc1cccc(=S)[nH]1,-0.029,0.009,41
Nc1cccc(Br)n1,N=c1cccc(Br)[nH]1,0.712,0.709,<1